Enthalpies of isomers (computed, isolated molecules, 298.15 K)

C6H9FO (±0.4 kcal/mol)

isomer: ΔH relative to the lowest isomer listed (kcal/mol)
CO[C@@H]1C[C@@H]1/C=C\F: 48.8
C#CCC[C@@H](F)CO: 41.5
C=CO[C@@H](C=C)CF: 39.5
CC#CC[C@@H](F)CO: 38.0
O=C[C@@H](CF)C1CC1: 29.5
CC(=O)[C@H]1C[C@@H](F)C1: 15.6
O=C(F)CC1CCC1: 5.8
O=C1CCC[C@@H]1CF: 0.0

C6H11BN4O2 (±0.6 kcal/mol)

C=COB(OC(C)C)c1nn[nH]n1: 77.4
CN(C)c1cncc(NB(O)O)n1: 0.0

C14H16N4O (±0.8 kcal/mol)

C=Cc1cccc([C@@](C)(C=C)n2ncc(NO)n2)c1: 83.7
NNc1cccc(CCO)c1/C=C\c1ncccn1: 36.6
CC(C)(CO)c1ccc(/N=N/c2ccncc2)cn1: 34.0
O=C(NC1CCCCC1)c1nnnc2ccccc12: 18.1
N#C[C@@H]1[C@@H](C(N)=O)CCC[C@@H]1/C=N/c1cccnc1: 0.0

C9H16O3 (±0.2 kcal/mol)

CC(C)[C@@H]1CCC[C@@H](C(=O)O)O1: 1.4
CC(C)[C@@H]1CCC[C@H](C(=O)O)O1: 0.0

C9H22N4OS (±0.2 kcal/mol)

CS[C@@H]1[C@@H](NN)CCCCN(CN)[C@H]1O: 1.2
CS[C@@H]1[C@@H](NN)CCCCN(CN)[C@@H]1O: 0.6
CS[C@H]1[C@@H](NN)CCCCN(CN)[C@H]1O: 0.1
CS[C@@H]1[C@H](NN)CCCCN(CN)[C@H]1O: 0.0

C4H7NO2 (±0.17 kcal/mol)

NC/C=C\C(=O)O: 2.2
NC/C=C/C(=O)O: 0.0